# Electron affinities of radicals, calculated (gas phase, 298.15 K, ±0.02 eV)

| radical | anion | electron affinity (eV) |
| --- | --- | --- |
| [C]#CC1COC(C=C)C1 | [C-]#CC1COC(C=C)C1 | 3.140 |